# Vibrations, calculated (gas phase, harmonic)

## C(=N\c1ccn[nH]1)/[C@@H]1CCC[C@@H]2CCC[C@@H]21, C13H19N3

Vibrational wavenumbers, cm⁻¹: 18, 36, 68, 91, 103, 149, 182, 201, 235, 263, 314, 339, 361, 410, 471, 486, 560, 586, 601, 617, 664, 679, 705, 782, 794, 796, 806, 834, 865, 892, 896, 908, 913, 930, 940, 960, 987, 1020, 1028, 1043, 1056, 1060, 1069, 1075, 1089, 1113, 1134, 1159, 1167, 1207, 1223, 1231, 1255, 1258, 1279, 1287, 1296, 1302, 1312, 1327, 1335, 1339, 1348, 1356, 1358, 1380, 1383, 1395, 1407, 1420, 1443, 1490, 1491, 1494, 1498, 1507, 1509, 1523, 1586, 1699, 2981, 3006, 3015, 3022, 3028, 3033, 3046, 3047, 3057, 3068, 3072, 3080, 3087, 3093, 3097, 3116, 3252, 3274, 3675
Zero-point energy: 810 kJ/mol
Entropy at 298.15 K (vibrations below 60 cm^-1 counted as 60): 494.3 J/(mol K)
Rotational constants (GHz): 1.266, 0.249, 0.224

## C(=N\c1ccncn1)/C1CCCCCC1, C12H17N3

Vibrational wavenumbers, cm⁻¹: 26, 41, 66, 92, 134, 154, 173, 236, 270, 294, 318, 371, 378, 384, 456, 504, 514, 549, 575, 676, 710, 741, 793, 809, 833, 852, 862, 881, 888, 923, 962, 981, 984, 1008, 1020, 1025, 1032, 1046, 1061, 1085, 1101, 1139, 1182, 1186, 1199, 1220, 1223, 1239, 1278, 1286, 1290, 1314, 1329, 1331, 1342, 1375, 1379, 1394, 1397, 1401, 1403, 1418, 1423, 1488, 1492, 1495, 1497, 1498, 1502, 1514, 1596, 1626, 1700, 2994, 3013, 3015, 3021, 3023, 3032, 3037, 3053, 3061, 3063, 3068, 3073, 3081, 3096, 3181, 3187, 3223
Zero-point energy: 731 kJ/mol
Entropy at 298.15 K (vibrations below 60 cm^-1 counted as 60): 482.7 J/(mol K)
Rotational constants (GHz): 1.944, 0.236, 0.215

## C(=N\c1ccnnc1)/c1nnno1, C6H4N6O

Vibrational wavenumbers, cm⁻¹: 44, 65, 75, 134, 174, 253, 317, 367, 386, 476, 552, 594, 671, 686, 700, 744, 763, 809, 866, 898, 936, 973, 980, 996, 1016, 1045, 1067, 1087, 1109, 1167, 1256, 1310, 1351, 1384, 1417, 1425, 1479, 1566, 1588, 1621, 1696, 3104, 3182, 3200, 3219
Zero-point energy: 292 kJ/mol
Entropy at 298.15 K (vibrations below 60 cm^-1 counted as 60): 420.4 J/(mol K)
Rotational constants (GHz): 3.650, 0.329, 0.309

## C(=N/c1ccoc1)/C1CCCCC1, C11H15NO

Vibrational wavenumbers, cm⁻¹: 24, 54, 77, 133, 166, 238, 253, 301, 322, 403, 430, 440, 525, 542, 594, 613, 654, 702, 737, 797, 800, 822, 859, 861, 880, 893, 920, 929, 962, 975, 992, 1048, 1053, 1072, 1093, 1097, 1117, 1121, 1183, 1209, 1216, 1253, 1263, 1269, 1294, 1300, 1323, 1338, 1369, 1380, 1388, 1390, 1393, 1400, 1435, 1487, 1491, 1493, 1498, 1510, 1541, 1619, 1704, 3011, 3013, 3017, 3021, 3025, 3053, 3070, 3074, 3076, 3077, 3079, 3084, 3264, 3288, 3293
Zero-point energy: 638 kJ/mol
Entropy at 298.15 K (vibrations below 60 cm^-1 counted as 60): 442.7 J/(mol K)
Rotational constants (GHz): 1.720, 0.413, 0.385

## C(=N/c1cn[nH]c1)/[C@@H]1CCC[C@@H]2CCC[C@@H]21, C13H19N3

Vibrational wavenumbers, cm⁻¹: 22, 53, 66, 98, 114, 147, 185, 221, 260, 287, 324, 336, 400, 414, 493, 509, 525, 585, 608, 628, 660, 670, 693, 723, 793, 803, 818, 835, 866, 877, 903, 908, 922, 937, 940, 954, 978, 1007, 1024, 1029, 1055, 1060, 1067, 1076, 1115, 1116, 1155, 1159, 1169, 1208, 1223, 1228, 1236, 1259, 1282, 1286, 1301, 1306, 1315, 1327, 1332, 1346, 1354, 1364, 1372, 1380, 1385, 1404, 1406, 1410, 1439, 1491, 1492, 1495, 1499, 1505, 1509, 1524, 1594, 1696, 3014, 3018, 3021, 3025, 3033, 3047, 3049, 3054, 3067, 3071, 3075, 3080, 3087, 3087, 3098, 3116, 3261, 3276, 3691
Zero-point energy: 812 kJ/mol
Entropy at 298.15 K (vibrations below 60 cm^-1 counted as 60): 489.5 J/(mol K)
Rotational constants (GHz): 1.024, 0.293, 0.283

## C(=N/c1cn[nH]c1)/[C@@H]1CCC[C@H]2CCC[C@H]21, C13H19N3

Vibrational wavenumbers, cm⁻¹: 20, 65, 80, 99, 115, 166, 184, 216, 251, 288, 313, 352, 395, 443, 461, 506, 523, 587, 608, 658, 666, 678, 690, 724, 792, 793, 806, 832, 878, 879, 885, 909, 917, 937, 941, 957, 973, 1005, 1024, 1032, 1046, 1061, 1071, 1076, 1088, 1114, 1157, 1166, 1181, 1189, 1221, 1225, 1232, 1258, 1272, 1296, 1301, 1308, 1316, 1325, 1330, 1349, 1352, 1373, 1378, 1382, 1390, 1398, 1409, 1414, 1445, 1490, 1491, 1495, 1500, 1502, 1509, 1522, 1584, 1687, 3014, 3018, 3025, 3031, 3036, 3037, 3048, 3049, 3066, 3071, 3073, 3081, 3085, 3092, 3103, 3114, 3263, 3283, 3688
Zero-point energy: 812 kJ/mol
Entropy at 298.15 K (vibrations below 60 cm^-1 counted as 60): 486.1 J/(mol K)
Rotational constants (GHz): 1.027, 0.320, 0.273